# Geometry and vibrations, computed (gas phase, Å, at the energy minimum)

## NC(=O)CCC(N)=O, C4H8N2O2

Vibrational wavenumbers, cm⁻¹: 38, 46, 150, 196, 208, 258, 412, 449, 487, 505, 549, 592, 640, 645, 761, 804, 820, 955, 1005, 1066, 1095, 1141, 1200, 1242, 1310, 1340, 1414, 1432, 1471, 1486, 1632, 1633, 1751, 1766, 3045, 3080, 3093, 3144, 3560, 3611, 3704, 3751
Zero-point energy: 3.564 eV
Entropy at 298.15 K (vibrations below 60 cm^-1 counted as 60): 385.6 J/(mol K)
Rotational constants (GHz): 3.806, 1.299, 1.157

16
C4H8N2O2
H -0.39 1.54 1.33
C -1.19 0.20 -0.68
C -0.57 1.58 -0.70
H 0.65 -0.71 -1.36
H 2.04 -2.15 -0.01
N 1.63 -1.77 0.81
C -0.12 -0.89 -0.62
N -0.36 2.14 0.52
H 0.17 2.99 0.55
H -1.87 0.09 0.16
C 0.50 -1.01 0.76
H 2.08 -1.90 1.70
O 0.02 -0.50 1.76
O -0.28 2.14 -1.75
H -1.75 0.10 -1.61
H -0.57 -1.86 -0.85

## NCC(=O)CCC(=O)B(O)O, C5H10BNO4

Vibrational wavenumbers, cm⁻¹: 25, 46, 60, 84, 134, 160, 204, 216, 234, 305, 328, 374, 447, 485, 532, 565, 599, 625, 661, 739, 750, 769, 823, 873, 951, 993, 1009, 1053, 1091, 1103, 1126, 1149, 1189, 1222, 1242, 1328, 1346, 1388, 1393, 1411, 1442, 1480, 1480, 1505, 1674, 1700, 1756, 3028, 3053, 3060, 3075, 3091, 3115, 3522, 3608, 3726, 3832
Zero-point energy: 4.537 eV
Entropy at 298.15 K (vibrations below 60 cm^-1 counted as 60): 459.5 J/(mol K)
Rotational constants (GHz): 1.984, 0.595, 0.518

21
C5H10BNO4
H 0.71 1.83 -0.93
H 2.67 -0.11 -1.87
H -3.43 -0.82 2.40
C -1.78 0.24 0.89
B -2.54 -1.18 0.74
O -3.43 -1.50 1.71
O -1.67 0.73 2.00
C 2.44 -0.33 -0.83
O 0.27 -1.22 -1.03
N 3.12 0.66 -0.00
H 0.68 1.30 0.72
C 0.93 -0.25 -0.72
H -1.59 2.03 -0.21
H 2.72 -1.37 -0.65
H -1.57 0.59 -1.24
H 3.16 0.36 0.96
H -1.54 -1.78 -0.79
C -1.21 1.01 -0.30
O -2.32 -2.03 -0.27
C 0.31 1.05 -0.28
H 4.08 0.78 -0.30

## NCC(=O)CCC(=O)c1ccc(N)cc1, C11H14N2O2

Vibrational wavenumbers, cm⁻¹: 28, 33, 43, 76, 98, 108, 134, 185, 207, 264, 279, 297, 330, 336, 384, 405, 416, 467, 485, 505, 548, 568, 611, 646, 660, 724, 740, 807, 828, 836, 843, 856, 940, 962, 970, 980, 994, 1013, 1029, 1040, 1088, 1106, 1145, 1153, 1170, 1195, 1218, 1239, 1280, 1321, 1335, 1362, 1366, 1391, 1396, 1408, 1453, 1462, 1467, 1471, 1559, 1626, 1652, 1671, 1678, 1724, 1777, 3029, 3046, 3054, 3083, 3096, 3109, 3176, 3177, 3202, 3208, 3504, 3579, 3581, 3688
Zero-point energy: 6.504 eV
Entropy at 298.15 K (vibrations below 60 cm^-1 counted as 60): 514.5 J/(mol K)
Rotational constants (GHz): 1.781, 0.238, 0.226

29
C11H14N2O2
N 4.13 2.94 0.40
H 0.36 0.36 -1.91
C 2.09 2.12 -0.83
H 2.14 3.24 0.96
H 4.20 2.08 0.92
C -1.79 -2.50 1.81
H -1.89 -2.90 2.82
H -1.48 -1.10 -1.76
C 0.65 2.37 -1.22
H -3.21 -4.96 0.17
N -3.11 -4.35 0.97
O 2.70 1.15 -1.22
C -2.25 -2.67 -0.55
H -1.14 1.23 -1.65
H 2.64 4.14 -0.45
H 0.20 3.09 -0.54
O 0.30 1.03 1.08
C -2.37 -3.19 0.74
C -0.23 0.47 0.13
C 2.75 3.17 0.05
C -1.11 -1.32 1.60
C -0.13 1.08 -1.26
C -0.98 -0.79 0.31
C -1.56 -1.48 -0.75
H 4.66 2.78 -0.45
H -2.88 -4.84 1.81
H 0.66 2.83 -2.22
H -2.70 -3.19 -1.38
H -0.65 -0.79 2.42

## NCC(=O)CCC(=O)c1cccs1, C9H11NO2S

Vibrational wavenumbers, cm⁻¹: 28, 33, 46, 81, 98, 133, 162, 186, 207, 264, 284, 341, 414, 445, 457, 491, 555, 590, 641, 670, 724, 733, 768, 804, 834, 859, 874, 926, 931, 940, 969, 1002, 1029, 1076, 1101, 1106, 1153, 1170, 1219, 1239, 1265, 1277, 1365, 1385, 1394, 1396, 1408, 1453, 1459, 1462, 1467, 1562, 1678, 1720, 1778, 3030, 3048, 3056, 3080, 3098, 3110, 3216, 3230, 3251, 3505, 3580
Zero-point energy: 5.137 eV
Entropy at 298.15 K (vibrations below 60 cm^-1 counted as 60): 486.0 J/(mol K)
Rotational constants (GHz): 1.801, 0.322, 0.298

24
C9H11NO2S
O -2.11 0.63 -1.12
C 0.68 -0.13 0.46
C 3.68 1.90 1.87
N -4.35 -0.38 0.23
H 0.38 0.32 -1.59
C -2.04 -0.52 -0.76
C 0.45 -0.57 -0.97
C 1.90 0.64 0.74
C -0.83 -1.38 -1.08
C 3.91 1.78 0.52
H 1.31 -1.14 -1.31
H -3.45 -2.10 -0.56
S 2.23 1.14 2.35
C 2.88 1.06 -0.13
H -0.95 -1.75 -2.10
H -2.75 -1.53 0.94
H -4.68 -0.01 -0.65
H -4.08 0.42 0.78
H 4.77 2.20 0.03
C -3.17 -1.19 -0.01
H -0.81 -2.24 -0.41
O -0.11 -0.40 1.34
H 4.29 2.40 2.60
H 2.86 0.85 -1.19

## Nc1ccc(C(=O)CCC(=O)CC(=O)O)cc1, C12H13NO4

Vibrational wavenumbers, cm⁻¹: 22, 25, 40, 67, 83, 101, 113, 130, 191, 261, 278, 297, 337, 343, 368, 386, 402, 416, 447, 483, 488, 531, 566, 570, 610, 646, 654, 706, 728, 748, 828, 834, 842, 849, 857, 889, 891, 963, 982, 987, 995, 1017, 1031, 1048, 1087, 1119, 1147, 1178, 1196, 1221, 1244, 1278, 1284, 1325, 1336, 1351, 1364, 1391, 1414, 1428, 1455, 1465, 1470, 1472, 1560, 1624, 1652, 1672, 1719, 1748, 1836, 3047, 3049, 3059, 3102, 3115, 3118, 3178, 3179, 3201, 3210, 3475, 3585, 3694
Zero-point energy: 6.453 eV
Entropy at 298.15 K (vibrations below 60 cm^-1 counted as 60): 536.4 J/(mol K)
Rotational constants (GHz): 1.423, 0.168, 0.162

30
C12H13NO4
H -4.92 -2.58 2.50
C -1.28 -1.75 1.19
C -3.46 -1.22 2.10
H -3.92 0.87 2.22
H 3.35 -0.92 -0.71
C 2.27 0.59 -1.71
C 1.33 -0.92 0.05
C 2.97 1.91 -1.87
H -5.40 -0.97 2.63
C -2.49 -2.16 1.73
C -3.18 0.14 1.93
C -1.01 -0.39 1.01
C 2.57 -0.20 -0.46
H -0.55 -2.50 0.91
C -1.98 0.54 1.39
O 0.47 1.28 0.25
H 1.57 -1.54 0.91
H 0.93 -1.57 -0.72
C 3.03 2.55 -3.24
H 2.43 2.60 -1.20
H -2.69 -3.22 1.86
C 0.26 0.09 0.43
H 2.97 0.47 0.30
H 3.98 1.85 -1.47
O 2.15 2.13 -4.15
H 1.67 1.36 -3.78
H -1.76 1.59 1.24
O 1.50 0.14 -2.55
N -4.64 -1.63 2.69
O 3.82 3.43 -3.48

## Nc1ccc(C(=O)CCC(=O)CCO)cc1, C12H15NO3

Vibrational wavenumbers, cm⁻¹: 22, 26, 48, 52, 78, 91, 122, 145, 174, 208, 256, 275, 313, 332, 363, 385, 417, 438, 471, 488, 517, 543, 549, 573, 609, 646, 652, 728, 750, 776, 830, 842, 846, 868, 880, 961, 973, 984, 996, 1002, 1031, 1062, 1079, 1089, 1105, 1127, 1145, 1160, 1196, 1226, 1242, 1260, 1319, 1320, 1330, 1344, 1362, 1393, 1400, 1418, 1434, 1448, 1461, 1471, 1472, 1512, 1558, 1626, 1652, 1671, 1728, 1753, 3025, 3034, 3048, 3055, 3076, 3082, 3097, 3108, 3176, 3177, 3202, 3207, 3580, 3688, 3802
Zero-point energy: 6.942 eV
Entropy at 298.15 K (vibrations below 60 cm^-1 counted as 60): 538.2 J/(mol K)
Rotational constants (GHz): 1.687, 0.165, 0.152

31
C12H15NO3
C 1.27 4.09 -3.47
C -1.53 -2.87 3.40
H 0.01 -3.79 0.52
H 1.74 4.38 -4.41
C 0.20 0.26 -0.39
H 2.56 2.40 -3.13
C 0.18 -1.25 -0.18
O 1.86 4.89 -2.47
C -0.97 -0.95 2.05
H -0.82 0.64 -0.33
H -2.69 -2.84 5.07
O 0.65 -1.99 -1.02
N -2.03 -3.41 4.58
H 0.73 0.72 0.44
H -1.94 -0.84 3.96
H -0.96 -4.77 2.57
C -1.52 -1.49 3.20
H 1.86 0.28 -1.77
H -0.98 0.12 1.92
C -0.42 -3.16 1.28
O 0.32 2.91 -1.16
H 1.12 2.01 -4.06
C -0.41 -1.78 1.07
C 0.83 0.64 -1.71
H 0.31 0.16 -2.54
C 0.83 2.13 -1.95
C -0.97 -3.70 2.42
H 0.20 4.30 -3.55
C 1.49 2.61 -3.22
H -2.31 -4.37 4.52
H 1.39 4.68 -1.66